## Bond strengths, computed (isolated molecules, 298.15 K, machine-learned potential, ±2 kJ/mol)

### CN(C)C1CCC(=O)O1

bond	radicals formed	bond dissociation enthalpy (kJ/mol)
C-H	CN(C)C1[CH]CC(=O)O1 + hydrogen atom, [H]	411
C-H	[CH2]N(C)C1CCC(=O)O1 + hydrogen atom, [H]	396
C-H	CN(C)C1C[CH]C(=O)O1 + hydrogen atom, [H]	396
C-H	CN(C)[C]1CCC(=O)O1 + hydrogen atom, [H]	394
C-N	C[N]C + O=C1CC[CH]O1	348
C-N	methyl radical, [CH3] + C[N]C1CCC(=O)O1	340

### COC1CC(C)C(=O)O1

bond	radicals formed	bond dissociation enthalpy (kJ/mol)
C-H	[CH2]C1CC(OC)OC1=O + hydrogen atom, [H]	430
C-H	COC1[CH]C(C)C(=O)O1 + hydrogen atom, [H]	425
C-H	CO[C]1CC(C)C(=O)O1 + hydrogen atom, [H]	411
C-H	[CH2]OC1CC(C)C(=O)O1 + hydrogen atom, [H]	410
C-O	methoxy radical, C[O] + CC1C[CH]OC1=O	386
C-H	COC1C[C](C)C(=O)O1 + hydrogen atom, [H]	381
C-O	methyl radical, [CH3] + CC1CC([O])OC1=O	359
C-C	COC1C[CH]C(=O)O1 + methyl radical, [CH3]	358

### COC1CC(F)C(=O)O1

bond	radicals formed	bond dissociation enthalpy (kJ/mol)
C-F	COC1C[CH]C(=O)O1 + fluorine atom, [F]	433
C-H	COC1[CH]C(F)C(=O)O1 + hydrogen atom, [H]	431
C-H	CO[C]1CC(F)C(=O)O1 + hydrogen atom, [H]	412
C-H	[CH2]OC1CC(F)C(=O)O1 + hydrogen atom, [H]	412
C-H	COC1C[C](F)C(=O)O1 + hydrogen atom, [H]	392
C-O	methoxy radical, C[O] + O=C1O[CH]CC1F	388
C-O	methyl radical, [CH3] + [O]C1CC(F)C(=O)O1	362